Computed enthalpies of isomers (gas phase, 298.15 K, from a machine-learned potential, ±0.17 kcal/mol)

C4H5ClO

{"isomer": "O=C[C@H]1C[C@@H]1Cl", "delta_h_relative_to_the_lowest_isomer_listed_kcal_per_mol": 0.0}
{"isomer": "O=C[C@H]1C[C@H]1Cl", "delta_h_relative_to_the_lowest_isomer_listed_kcal_per_mol": 1.8}

C6H10O

{"isomer": "C/C(O)=C/C1CC1", "delta_h_relative_to_the_lowest_isomer_listed_kcal_per_mol": 0.0}
{"isomer": "C/C(O)=C\\C1CC1", "delta_h_relative_to_the_lowest_isomer_listed_kcal_per_mol": 2.6}